**Bond dissociation enthalpy by substituent (computed, gas phase, 298.15 K, ±2 kJ/mol)**

| substituent | molecule | product | bond dissociation enthalpy (kJ/mol) |
| --- | --- | --- | --- |
| formyl | NCC1C=C1C=O | NC[C]1C=C1C=O + [H] | 357.0 |
| 4-pyridyl | NCC1C=C1c1ccncc1 | NC[C]1C=C1c1ccncc1 + [H] | 384.3 |
| dihydroxyboryl | NCC1C=C1B(O)O | NC[C]1C=C1B(O)O + [H] | 407.3 |
| 4-chlorophenyl | NCC1C=C1c1ccc(Cl)cc1 | NC[C]1C=C1c1ccc(Cl)cc1 + [H] | 408.5 |
| methyl | CC1=CC1CN | CC1=C[C]1CN + [H] | 411.6 |
| allyl | C=CCC1=CC1CN | C=CCC1=C[C]1CN + [H] | 412.5 |
| hydroxymethyl | NCC1C=C1CO | NC[C]1C=C1CO + [H] | 413.1 |
| propargyl | C#CCC1=CC1CN | C#CCC1=C[C]1CN + [H] | 413.9 |
| 2-oxopropyl | CC(=O)CC1=CC1CN | CC(=O)CC1=C[C]1CN + [H] | 415.1 |
| H | NCC1C=C1 | NC[C]1C=C1 + [H] | 415.1 |
| carboxy | NCC1C=C1C(=O)O | NC[C]1C=C1C(=O)O + [H] | 418.0 |

| substituent | molecule | product | bond dissociation enthalpy (kJ/mol) |
| --- | --- | --- | --- |
| dimethylphosphino | CP(C)C(CO)C[Si](C)(C)C | CP(C)C([CH][Si](C)(C)C)CO + [H] | 394.9 |
| dihydroxyboryl | C[Si](C)(C)CC(CO)B(O)O | C[Si](C)(C)[CH]C(CO)B(O)O + [H] | 398.3 |
| methoxymethyl | COCC(CO)C[Si](C)(C)C | COCC([CH][Si](C)(C)C)CO + [H] | 406.2 |
| H | C[Si](C)(C)CCCO | C[Si](C)(C)[CH]CCO + [H] | 406.7 |
| carboxymethyl | C[Si](C)(C)CC(CO)CC(=O)O | C[Si](C)(C)[CH]C(CO)CC(=O)O + [H] | 407.6 |
| isopropenyl | C=C(C)C(CO)C[Si](C)(C)C | C=C(C)C([CH][Si](C)(C)C)CO + [H] | 408.1 |
| acetoxy | CC(=O)OC(CO)C[Si](C)(C)C | CC(=O)OC([CH][Si](C)(C)C)CO + [H] | 409.0 |

| substituent | molecule | product | bond dissociation enthalpy (kJ/mol) |
| --- | --- | --- | --- |
| methyl | CCC(=O)NCCN | CCC([NH])=O + [CH2]CN | 407.2 |
| isopropyl | CC(C)CC(=O)NCCN | CC(C)CC([NH])=O + [CH2]CN | 410.6 |
| methoxymethyl | COCCC(=O)NCCN | COCCC([NH])=O + [CH2]CN | 411.6 |
| cyclopropyl | NCCNC(=O)CC1CC1 | [CH2]CN + [NH]C(=O)CC1CC1 | 412.2 |
| vinyl | C=CCC(=O)NCCN | C=CCC([NH])=O + [CH2]CN | 413.5 |
| formyl | NCCNC(=O)CC=O | [CH2]CN + [NH]C(=O)CC=O | 416.3 |
| hydroxy | NCCNC(=O)CO | [CH2]CN + [NH]C(=O)CO | 416.3 |
| acetoxy | CC(=O)OCC(=O)NCCN | CC(=O)OCC([NH])=O + [CH2]CN | 416.7 |
| hydroxymethyl | NCCNC(=O)CCO | [CH2]CN + [NH]C(=O)CCO | 416.8 |
| methylsulfonyloxy | CS(=O)(=O)OCC(=O)NCCN | CS(=O)(=O)OCC([NH])=O + [CH2]CN | 417.7 |
| trifluoromethyl | NCCNC(=O)CC(F)(F)F | [CH2]CN + [NH]C(=O)CC(F)(F)F | 418.8 |
| oxiranyl | NCCNC(=O)CC1CO1 | [CH2]CN + [NH]C(=O)CC1CO1 | 419.9 |
| methoxy | COCC(=O)NCCN | COCC([NH])=O + [CH2]CN | 420.9 |
| nitrooxy | NCCNC(=O)CO[N+](=O)[O-] | [CH2]CN + [NH]C(=O)CO[N+](=O)[O-] | 421.6 |
| carbamoyl | NCCNC(=O)CC(N)=O | [CH2]CN + [NH]C(=O)CC(N)=O | 422.7 |
| dimethylamino | CN(C)CC(=O)NCCN | CN(C)CC([NH])=O + [CH2]CN | 423.0 |
| nitro | NCCNC(=O)C[N+](=O)[O-] | [CH2]CN + [NH]C(=O)C[N+](=O)[O-] | 423.8 |
| methylperoxy | COOCC(=O)NCCN | COOCC([NH])=O + [CH2]CN | 424.0 |
| carboxy | NCCNC(=O)CC(=O)O | [CH2]CN + [NH]C(=O)CC(=O)O | 425.2 |
| fluoro | NCCNC(=O)CF | [CH2]CN + [NH]C(=O)CF | 428.0 |